Bond lengths and angles, calculated (gas phase, atoms numbered as in the SMILES, hydrogens last)

CCc1ccc2cc(CS[C@H]3S[C@@H]4OCC[C@H]4[C@H]3O)ccc2c1

bond	length (Å)
C1-C2	1.528
C2-C3	1.503
C3:C4	1.418
C4:C5	1.370
C5:C6	1.417
C6:C7	1.417
C7:C8	1.373
C8-C9	1.497
C9-S10	1.823
S10-C11	1.807
C11-S12	1.847
S12-C13	1.810
C13-O14	1.407
O14-C15	1.450
C15-C16	1.554
C16-C17	1.517
C17-C18	1.506
C18-O19	1.407
C8:C20	1.418
C20:C21	1.369
C21:C22	1.418
C22:C23	1.416
C23:C3	1.374
C22:C6	1.417
C18-C11	1.559
C17-C13	1.510
C1-H24	1.089
C1-H25	1.089
C1-H26	1.090
C2-H27	1.090
C2-H28	1.092
C4-H29	1.083
C5-H30	1.083
C7-H31	1.084
C9-H32	1.089
C9-H33	1.091
C11-H34	1.091
C13-H35	1.093
C15-H36	1.088
C15-H37	1.090
C16-H38	1.088
C16-H39	1.087
C17-H40	1.095
C18-H41	1.094
O19-H42	0.966
C20-H43	1.083
C21-H44	1.082
C23-H45	1.084

angle	value (degrees)
C1-C2-C3	111.8
C2-C3-C4	119.6
C2-C3-C23	121.7
C4-C3-C23	118.7
C3-C4-C5	121.3
C4-C5-C6	120.6
C5-C6-C7	122.2
C5-C6-C22	118.7
C7-C6-C22	119.2
C6-C7-C8	121.3
C7-C8-C9	120.8
C7-C8-C20	119.2
C9-C8-C20	119.9
C8-C9-S10	113.5

C[S@](=O)[C@H]1COC(=O)[C@@H]1c1cccs1

bond	length (Å)
C1-S2	1.798
S2=O3	1.483
S2-C4	1.816
C4-C5	1.525
C5-O6	1.435
O6-C7	1.356
C7=O8	1.191
C7-C9	1.527
C9-C10	1.488
C10:C11	1.367
C11:C12	1.422
C12:C13	1.364
C13:S14	1.712
C9-C4	1.528
S14:C10	1.721
C1-H15	1.087
C1-H16	1.089
C1-H17	1.088
C4-H18	1.092
C5-H19	1.091
C5-H20	1.086
C9-H21	1.097
C11-H22	1.080
C12-H23	1.078
C13-H24	1.077

angle	value (degrees)
C1-S2-O3	107.0
C1-S2-C4	96.8
O3-S2-C4	105.7
S2-C4-C5	113.9
S2-C4-C9	109.4
C5-C4-C9	102.1
C4-C5-O6	105.6
C5-O6-C7	110.9
O6-C7-O8	122.8
O6-C7-C9	109.2
O8-C7-C9	128.0
C7-C9-C10	115.3
C7-C9-C4	102.3
C10-C9-C4	116.7